## Vibrations (computed, isolated molecules, harmonic)

### C#CC/C=N\C(=O)CCC(C)=O, C9H11NO2

Vibrational wavenumbers, cm⁻¹: 18, 35, 48, 75, 98, 116, 127, 166, 219, 262, 300, 318, 378, 443, 464, 482, 536, 608, 628, 647, 659, 666, 758, 786, 831, 904, 951, 983, 1002, 1006, 1035, 1065, 1086, 1156, 1200, 1223, 1243, 1261, 1331, 1378, 1393, 1412, 1427, 1448, 1456, 1460, 1474, 1486, 1724, 1759, 1772, 2181, 3042, 3044, 3048, 3065, 3089, 3098, 3112, 3117, 3129, 3166, 3464
Zero-point energy: 114.2 kcal/mol
Entropy at 298.15 K (vibrations below 60 cm^-1 counted as 60): 484.9 J/(mol K)
Rotational constants (GHz): 1.443, 0.555, 0.450

### O=C(O)[C@H](CO)C[C@H]1CO1, C6H10O4

Vibrational wavenumbers, cm⁻¹: 76, 92, 131, 153, 200, 236, 283, 312, 384, 390, 463, 608, 628, 697, 745, 792, 817, 844, 874, 906, 954, 960, 1008, 1055, 1098, 1116, 1137, 1164, 1180, 1215, 1260, 1280, 1289, 1291, 1356, 1368, 1408, 1435, 1439, 1458, 1487, 1517, 1535, 1832, 3049, 3060, 3080, 3100, 3116, 3123, 3139, 3222, 3550, 3728
Zero-point energy: 103.8 kcal/mol
Entropy at 298.15 K (vibrations below 60 cm^-1 counted as 60): 404.2 J/(mol K)
Rotational constants (GHz): 2.421, 0.872, 0.745

### CC[C@H]1CN[C@@H](NO)C1, C6H14N2O

Vibrational wavenumbers, cm⁻¹: 50, 89, 159, 166, 212, 246, 289, 387, 394, 443, 541, 601, 637, 701, 784, 817, 844, 881, 905, 944, 958, 1003, 1016, 1044, 1064, 1094, 1100, 1117, 1163, 1175, 1248, 1266, 1288, 1292, 1311, 1342, 1359, 1362, 1386, 1410, 1419, 1436, 1457, 1492, 1494, 1497, 1509, 1513, 1515, 3006, 3019, 3025, 3034, 3037, 3060, 3093, 3109, 3111, 3118, 3123, 3424, 3544, 3621
Zero-point energy: 131.2 kcal/mol
Entropy at 298.15 K (vibrations below 60 cm^-1 counted as 60): 396.7 J/(mol K)
Rotational constants (GHz): 3.840, 0.850, 0.764

### N[C@H]1CNCC[C@H]2N[C@H](CN3CC[C@@H](O)C3)CC[C@H]12, C14H28N4O

Vibrational wavenumbers, cm⁻¹: 30, 35, 44, 54, 92, 108, 129, 154, 175, 197, 235, 260, 272, 281, 321, 325, 348, 375, 383, 406, 422, 441, 447, 466, 478, 493, 560, 580, 619, 646, 658, 745, 745, 793, 818, 823, 825, 855, 865, 874, 890, 920, 927, 939, 956, 962, 982, 995, 999, 1010, 1024, 1052, 1059, 1088, 1090, 1094, 1102, 1121, 1129, 1155, 1164, 1169, 1176, 1183, 1194, 1195, 1212, 1219, 1240, 1256, 1261, 1272, 1277, 1279, 1299, 1303, 1313, 1317, 1322, 1324, 1329, 1353, 1357, 1360, 1368, 1373, 1380, 1392, 1395, 1397, 1403, 1417, 1421, 1432, 1440, 1476, 1482, 1485, 1491, 1493, 1501, 1502, 1505, 1515, 1523, 1527, 1664, 2922, 2927, 2936, 2946, 2975, 3008, 3014, 3019, 3028, 3029, 3038, 3048, 3061, 3064, 3064, 3074, 3075, 3079, 3093, 3104, 3112, 3118, 3130, 3477, 3514, 3563, 3565, 3790
Zero-point energy: 271.1 kcal/mol
Entropy at 298.15 K (vibrations below 60 cm^-1 counted as 60): 570.1 J/(mol K)
Rotational constants (GHz): 0.742, 0.200, 0.169

### N[C@H]1CNCC[C@H]2N[C@@H](CN3CC[C@H](O)C3)CC[C@H]12, C14H28N4O

Vibrational wavenumbers, cm⁻¹: 22, 34, 43, 55, 92, 114, 130, 156, 208, 217, 232, 267, 281, 300, 322, 333, 354, 367, 397, 407, 422, 444, 450, 466, 489, 498, 514, 545, 613, 658, 680, 746, 781, 808, 824, 837, 844, 869, 872, 886, 889, 903, 938, 941, 956, 965, 988, 996, 1006, 1011, 1032, 1051, 1078, 1090, 1092, 1096, 1108, 1122, 1135, 1156, 1163, 1175, 1182, 1187, 1194, 1198, 1211, 1213, 1242, 1244, 1259, 1274, 1277, 1282, 1298, 1309, 1321, 1323, 1325, 1327, 1335, 1342, 1355, 1371, 1378, 1381, 1384, 1389, 1392, 1404, 1410, 1416, 1430, 1435, 1440, 1475, 1479, 1484, 1487, 1491, 1493, 1497, 1501, 1502, 1507, 1527, 1644, 2902, 2904, 2926, 2932, 2936, 2945, 2972, 3001, 3015, 3017, 3024, 3027, 3054, 3066, 3073, 3075, 3079, 3080, 3089, 3093, 3111, 3117, 3130, 3478, 3517, 3554, 3568, 3791
Zero-point energy: 271.0 kcal/mol
Entropy at 298.15 K (vibrations below 60 cm^-1 counted as 60): 566.7 J/(mol K)
Rotational constants (GHz): 0.758, 0.178, 0.155

### N[C@H]1CNCC[C@@H]2N[C@@H](CN3CC[C@H](O)C3)CC[C@H]12, C14H28N4O

Vibrational wavenumbers, cm⁻¹: 25, 28, 40, 75, 88, 105, 117, 166, 177, 213, 264, 266, 297, 304, 324, 331, 357, 363, 401, 404, 407, 422, 450, 463, 473, 531, 544, 573, 596, 620, 660, 745, 759, 801, 821, 825, 863, 872, 879, 889, 898, 903, 918, 929, 942, 987, 993, 998, 1001, 1014, 1027, 1039, 1074, 1088, 1091, 1096, 1101, 1111, 1123, 1139, 1150, 1165, 1184, 1185, 1196, 1200, 1227, 1242, 1245, 1248, 1254, 1264, 1273, 1279, 1304, 1310, 1314, 1320, 1324, 1327, 1335, 1346, 1350, 1354, 1358, 1368, 1381, 1390, 1393, 1399, 1405, 1417, 1422, 1437, 1440, 1486, 1492, 1493, 1495, 1498, 1502, 1502, 1503, 1507, 1518, 1527, 1661, 2918, 2928, 2930, 2938, 2945, 2946, 2983, 3011, 3017, 3024, 3033, 3050, 3054, 3068, 3074, 3078, 3084, 3086, 3089, 3096, 3113, 3117, 3130, 3487, 3506, 3553, 3569, 3794
Zero-point energy: 271.1 kcal/mol
Entropy at 298.15 K (vibrations below 60 cm^-1 counted as 60): 566.5 J/(mol K)
Rotational constants (GHz): 0.759, 0.180, 0.163